Enthalpies of homolysis, calculated (gas phase, 298.15 K, from a machine-learned potential, ±0.5 kcal/mol):

FC(F)(F)C1CC(Cl)CO1:

bond: radicals formed; enthalpy of homolysis (kcal/mol)
- C-Cl: FC(F)(F)C1C[CH]CO1 + chlorine atom, [Cl]; 82.9
- C-H: FC(F)(F)C1CC(Cl)[CH]O1 + hydrogen atom, [H]; 92.6
- C-C: F[C](F)F + ClC1C[CH]OC1; 94.6
- C-H: FC(F)(F)[C]1CC(Cl)CO1 + hydrogen atom, [H]; 95.7
- C-H: FC(F)(F)C1C[C](Cl)CO1 + hydrogen atom, [H]; 97.7
- C-H: FC(F)(F)C1[CH]C(Cl)CO1 + hydrogen atom, [H]; 98.9
- C-F: fluorine atom, [F] + F[C](F)C1CC(Cl)CO1; 127.3

O=C(NCCc1ccccc1)OCC1CC1:

- C-C: [CH2]NC(=O)OCC1CC1 + benzyl radical, [CH2]c1ccccc1; 73.4
- C-O: [O]C(=O)NCCc1ccccc1 + [CH2]C1CC1; 87.7
- C-H: O=C(NC[CH]c1ccccc1)OCC1CC1 + hydrogen atom, [H]; 90.7
- C-H: O=C(N[CH]Cc1ccccc1)OCC1CC1 + hydrogen atom, [H]; 94.8
- C-H: O=C(NCCc1ccccc1)O[CH]C1CC1 + hydrogen atom, [H]; 97.0
- C-N: [NH]C(=O)OCC1CC1 + [CH2]Cc1ccccc1; 98.8
- C-C: [CH2]OC(=O)NCCc1ccccc1 + [CH]1CC1; 99.4
- C-O: O=[C]NCCc1ccccc1 + [O]CC1CC1; 100.2
- C-N: O=[C]OCC1CC1 + [NH]CCc1ccccc1; 103.2
- C-C: [CH2]CNC(=O)OCC1CC1 + phenyl radical, [c]1ccccc1; 105.3
- C-H: O=C(NCCc1ccccc1)OC[C]1CC1 + hydrogen atom, [H]; 107.3
- C-H: O=C(NCCc1ccccc1)OCC1[CH]C1 + hydrogen atom, [H]; 109.0
- N-H: O=C([N]CCc1ccccc1)OCC1CC1 + hydrogen atom, [H]; 109.4
- C-H: O=C(NCCc1c[c]ccc1)OCC1CC1 + hydrogen atom, [H]; 112.5
- C-H: O=C(NCCc1cc[c]cc1)OCC1CC1 + hydrogen atom, [H]; 112.9
- C-H: O=C(NCCc1[c]cccc1)OCC1CC1 + hydrogen atom, [H]; 113.2

CSc1nccc(NC(C)=O)n1:

- C-S: methyl radical, [CH3] + CC(=O)Nc1ccnc([S])n1; 77.4
- C-S: C[S] + CC(=O)Nc1ccn[c]n1; 86.8
- C-C: CSc1nccc(N[C]=O)n1 + methyl radical, [CH3]; 89.3
- C-N: CSc1nccc([NH])n1 + acetyl radical, C[C]=O; 90.8
- C-H: [CH2]Sc1nccc(NC(C)=O)n1 + hydrogen atom, [H]; 95.1
- C-H: [CH2]C(=O)Nc1ccnc(SC)n1 + hydrogen atom, [H]; 98.0
- N-H: CSc1nccc([N]C(C)=O)n1 + hydrogen atom, [H]; 105.4
- C-H: CSc1n[c]cc(NC(C)=O)n1 + hydrogen atom, [H]; 107.7
- C-N: CSc1n[c]ccn1 + CC([NH])=O; 111.8
- C-H: CSc1nc[c]c(NC(C)=O)n1 + hydrogen atom, [H]; 115.9

COC(=O)COP(=O)(O)OC:

- C-O: [CH2]C(=O)OC + COP([O])(=O)O; 89.7
- C-O: methyl radical, [CH3] + COP(=O)(O)OCC([O])=O; 92.7
- C-H: COC(=O)[CH]OP(=O)(O)OC + hydrogen atom, [H]; 93.2
- C-O: COC(=O)COP([O])(=O)O + methyl radical, [CH3]; 93.4
- C-C: CO[C]=O + [CH2]OP(=O)(O)OC; 95.2
- C-H: [CH2]OP(=O)(O)OCC(=O)OC + hydrogen atom, [H]; 99.9
- C-H: [CH2]OC(=O)COP(=O)(O)OC + hydrogen atom, [H]; 100.6
- C-O: methoxy radical, C[O] + COP(=O)(O)OC[C]=O; 103.2
- O-P: COC(=O)CO[P](=O)O + methoxy radical, C[O]; 114.8
- O-P: COC(=O)C[O] + CO[P](=O)O; 117.9
- O-H: COC(=O)COP([O])(=O)OC + hydrogen atom, [H]; 119.2
- O-P: COC(=O)CO[P](=O)OC + hydroxyl radical, [OH]; 127.1